**Electron affinities of radicals (computed, gas phase, 298.15 K, ±1.8 kJ/mol)**

| radical | anion | electron affinity (kJ/mol) |
| --- | --- | --- |
| [C]#CC#CCC | [C-]#CC#CCC | 317 |